**Conformers, calculated (isolated molecules, atoms numbered as in the SMILES, hydrogens last, ±0.004 eV)**

C#C[C@@]1(B(O)O)CCCCS1:

| conformer | shape | ΔE (eV) |
| --- | --- | --- |
| 1 | C2-C3-B4-O5 128°; C3-B4-O5-H13 179°; C3-B4-O6-H14 1°; C2 on C3 axial; B4 on C3 equatorial | 0.000 |
| 2 | C2-C3-B4-O5 -163°; C3-B4-O5-H13 7°; C3-B4-O6-H14 -7°; C2 on C3 axial; B4 on C3 equatorial | 0.003 |
| 3 | C2-C3-B4-O5 -151°; C3-B4-O5-H13 5°; C3-B4-O6-H14 176°; C2 on C3 axial; B4 on C3 equatorial | 0.029 |
| 4 | C2-C3-B4-O5 -17°; C3-B4-O5-H13 4°; C3-B4-O6-H14 176° | 0.171 |
| 5 | C2-C3-B4-O5 -78°; C3-B4-O5-H13 179°; C3-B4-O6-H14 -177°; C2 on C3 axial; B4 on C3 equatorial | 0.231 |

C#C[C@@H]1CNC[C@@](Cl)(C(F)F)C1:

| conformer | shape | ΔE (eV) |
| --- | --- | --- |
| 1 | C6-C7-C9-F10 176°; C2 on C3 axial; Cl8 on C7 axial; C9 on C7 equatorial | 0.000 |
| 2 | C6-C7-C9-F10 -179°; C2 on C3 axial; Cl8 on C7 axial; C9 on C7 equatorial | 0.057 |
| 3 | C6-C7-C9-F10 -49° | 0.157 |
| 4 | C6-C7-C9-F10 174° | 0.209 |
| 5 | C6-C7-C9-F10 179° | 0.263 |

C#C[C@@H]1CNC[C@](Cl)(C(F)F)C1:

| conformer | shape | ΔE (eV) |
| --- | --- | --- |
| 1 | C6-C7-C9-F10 -59°; C2 on C3 equatorial; Cl8 on C7 axial; C9 on C7 equatorial | 0.000 |
| 2 | C6-C7-C9-F10 59°; C2 on C3 equatorial; Cl8 on C7 axial; C9 on C7 equatorial | 0.038 |
| 3 | C6-C7-C9-F10 -65°; C2 on C3 equatorial; Cl8 on C7 axial; C9 on C7 equatorial | 0.073 |
| 4 | C6-C7-C9-F10 -173° | 0.220 |
| 5 | C6-C7-C9-F10 -59° | 0.246 |

C[C@@H](C[Si](C)(C)C)OC(=O)CF:

| conformer | shape | ΔE (eV) |
| --- | --- | --- |
| 1 | C1-C2-C3-Si4 -172°; C2-C3-Si4-C5 63°; C1-C2-O8-C9 86°; C2-O8-C9-O10 1°; O8-C9-C11-F12 -179° | 0.000 |
| 2 | C1-C2-C3-Si4 -78°; C2-C3-Si4-C5 -172°; C1-C2-O8-C9 158°; C2-O8-C9-O10 -1°; O8-C9-C11-F12 178° | 0.002 |
| 3 | C1-C2-C3-Si4 -174°; C2-C3-Si4-C5 -53°; C1-C2-O8-C9 84°; C2-O8-C9-O10 0°; O8-C9-C11-F12 -4° | 0.003 |
| 4 | C1-C2-C3-Si4 -65°; C2-C3-Si4-C5 83°; C1-C2-O8-C9 82°; C2-O8-C9-O10 0°; O8-C9-C11-F12 0° | 0.015 |
| 5 | C1-C2-C3-Si4 -78°; C2-C3-Si4-C5 63°; C1-C2-O8-C9 81°; C2-O8-C9-O10 1°; O8-C9-C11-F12 180° | 0.024 |

CS[C@@H]1NC[C@@H](/C=C/c2cnc[nH]2)C[C@@H]1S(N)(=O)=O:

| conformer | shape | ΔE (eV) |
| --- | --- | --- |
| 1 | C1-S2-C3-N4 -58°; C5-C6-C7-C8 -120°; C7-C8-C9-C10 -6°; C14-C15-S16-N17 166°; C15-S16-N17-H36 -68°; S2 on C3 equatorial; C7 on C6 equatorial; S16 on C15 axial; hydrogen bond N4-H···O19 2.20 Å | 0.000 |
| 2 | C1-S2-C3-N4 -117°; C5-C6-C7-C8 -130°; C7-C8-C9-C10 15°; C14-C15-S16-N17 -46°; C15-S16-N17-H36 76°; S2 on C3 axial; C7 on C6 axial; S16 on C15 equatorial | 0.008 |
| 3 | C1-S2-C3-N4 -58°; C5-C6-C7-C8 1°; C7-C8-C9-C10 -2°; C14-C15-S16-N17 161°; C15-S16-N17-H36 101°; S2 on C3 equatorial; C7 on C6 equatorial; S16 on C15 axial; hydrogen bond N4-H···O19 2.20 Å | 0.067 |
| 4 | C1-S2-C3-N4 -145°; C5-C6-C7-C8 -133°; C7-C8-C9-C10 -180°; C14-C15-S16-N17 -178°; C15-S16-N17-H36 -113°; S2 on C3 axial; C7 on C6 axial; S16 on C15 equatorial | 0.101 |
| 5 | C1-S2-C3-N4 -66°; C5-C6-C7-C8 121°; C7-C8-C9-C10 -179°; C14-C15-S16-N17 50°; C15-S16-N17-H36 118°; S2 on C3 equatorial; C7 on C6 equatorial; S16 on C15 axial | 0.102 |

CS[C@@H]1NC[C@@H](/C=C\c2cnc[nH]2)C[C@@H]1S(N)(=O)=O:

| conformer | shape | ΔE (eV) |
| --- | --- | --- |
| 1 | C1-S2-C3-N4 -118°; C5-C6-C7-C8 -155°; C7-C8-C9-C10 174°; C14-C15-S16-N17 -46°; C15-S16-N17-H36 -53°; S2 on C3 axial; C7 on C6 axial; S16 on C15 equatorial | 0.000 |
| 2 | C1-S2-C3-N4 -59°; C5-C6-C7-C8 -156°; C7-C8-C9-C10 174°; C14-C15-S16-N17 71°; C15-S16-N17-H36 108°; S2 on C3 axial; C7 on C6 axial; S16 on C15 equatorial | 0.071 |
| 3 | C1-S2-C3-N4 -178°; C5-C6-C7-C8 -128°; C7-C8-C9-C10 -31°; C14-C15-S16-N17 -99°; C15-S16-N17-H36 -63°; S2 on C3 equatorial; C7 on C6 equatorial; S16 on C15 axial | 0.075 |
| 4 | C1-S2-C3-N4 -59°; C5-C6-C7-C8 -152°; C7-C8-C9-C10 -13°; C14-C15-S16-N17 -163°; C15-S16-N17-H36 98°; S2 on C3 axial; C7 on C6 axial; S16 on C15 equatorial | 0.130 |
| 5 | C1-S2-C3-N4 -147°; C5-C6-C7-C8 100°; C7-C8-C9-C10 86°; C14-C15-S16-N17 65°; C15-S16-N17-H36 81°; S2 on C3 axial; C7 on C6 axial; S16 on C15 equatorial; hydrogen bond N17-H···N11 2.23 Å | 0.150 |